Conformers (computed, gas phase, atoms numbered as in the SMILES, hydrogens last, machine-learned potential, ±0.4 kJ/mol)

**CC[C@]1([C@H](C)c2nnsn2)CCCO1**

conformer: shape, relative energy (kJ/mol)
1: C1-C2-C3-C4 -54°; C2-C3-C4-C5 -57°; C3-C4-C6-N7 81°, 0.00
2: C1-C2-C3-C4 180°; C2-C3-C4-C5 55°; C3-C4-C6-N7 -96°, 0.14
3: C1-C2-C3-C4 -164°; C2-C3-C4-C5 -54°; C3-C4-C6-N7 87°, 1.94
4: C1-C2-C3-C4 61°; C2-C3-C4-C5 179°; C3-C4-C6-N7 -89°, 3.92
5: C1-C2-C3-C4 176°; C2-C3-C4-C5 166°; C3-C4-C6-N7 -99°, 6.33

**CC[C@]1([C@@H](C)c2nnsn2)CCCO1**

1: C1-C2-C3-C4 -56°; C2-C3-C4-C5 -179°; C3-C4-C6-N7 109°, 0.00
2: C1-C2-C3-C4 60°; C2-C3-C4-C5 59°; C3-C4-C6-N7 92°, 1.06
3: C1-C2-C3-C4 -176°; C2-C3-C4-C5 172°; C3-C4-C6-N7 -72°, 2.74
4: C1-C2-C3-C4 60°; C2-C3-C4-C5 60°; C3-C4-C6-N7 -84°, 3.21
5: C1-C2-C3-C4 -168°; C2-C3-C4-C5 -47°; C3-C4-C6-N7 102°, 4.06

**CC[C@]1([C@H](CO)[N+](=O)[O-])CC[C@]([C@H](O)CN)(P(C)C)C1**

1: C1-C2-C3-C4 63°; C2-C3-C4-C5 -165°; C3-C4-C5-O6 -53°; C4-C5-O6-H29 -59°; C3-C4-N7-O8 89°; hydrogen bond O6-H···O8 2.09 Å; hydrogen bond O14-H···N16 2.04 Å, 0.00
2: C1-C2-C3-C4 169°; C2-C3-C4-C5 47°; C3-C4-C5-O6 174°; C4-C5-O6-H29 84°; C3-C4-N7-O8 88°; hydrogen bond O14-H···N16 2.07 Å, 1.64
3: C1-C2-C3-C4 62°; C2-C3-C4-C5 168°; C3-C4-C5-O6 167°; C4-C5-O6-H29 163°; C3-C4-N7-O8 71°; hydrogen bond O14-H···N16 2.02 Å, 6.44
4: C1-C2-C3-C4 60°; C2-C3-C4-C5 177°; C3-C4-C5-O6 180°; C4-C5-O6-H29 -68°; C3-C4-N7-O8 74°; hydrogen bond O14-H···N16 2.16 Å, 10.08
5: C1-C2-C3-C4 71°; C2-C3-C4-C5 38°; C3-C4-C5-O6 63°; C4-C5-O6-H29 179°; C3-C4-N7-O8 95°; hydrogen bond O14-H···N16 2.06 Å, 16.19

**CC[C@]1([C@H](CO)[N+](=O)[O-])CC[C@]([C@@H](O)CN)(P(C)C)C1**

1: C1-C2-C3-C4 57°; C2-C3-C4-C5 173°; C3-C4-C5-O6 172°; C4-C5-O6-H29 166°; C3-C4-N7-O8 -107°; hydrogen bond O14-H···N16 2.14 Å, 0.00
2: C1-C2-C3-C4 55°; C2-C3-C4-C5 -176°; C3-C4-C5-O6 -178°; C4-C5-O6-H29 80°; C3-C4-N7-O8 89°, 7.41
3: C1-C2-C3-C4 166°; C2-C3-C4-C5 169°; C3-C4-C5-O6 -67°; C4-C5-O6-H29 -47°; C3-C4-N7-O8 -113°; hydrogen bond O6-H···O9 2.02 Å; hydrogen bond O14-H···N16 2.06 Å, 7.55
4: C1-C2-C3-C4 168°; C2-C3-C4-C5 49°; C3-C4-C5-O6 177°; C4-C5-O6-H29 82°; C3-C4-N7-O8 90°, 7.77
5: C1-C2-C3-C4 -57°; C2-C3-C4-C5 -53°; C3-C4-C5-O6 -49°; C4-C5-O6-H29 -59°; C3-C4-N7-O8 -93°; hydrogen bond O6-H···O9 2.14 Å, 8.11